Bond dissociation enthalpies of CC(=O)Nc1ccncc1[N+](=O)[O-], computed (isolated molecules, 298.15 K, ±0.6 kcal/mol)

| bond | radicals formed | bond dissociation enthalpy (kcal/mol) |
| --- | --- | --- |
| C-N | CC(=O)Nc1[c]cncc1 + O=[N+][O-] | 73.1 |
| C-C | [CH3] + O=[C]Nc1ccncc1[N+](=O)[O-] | 90.1 |
| C-N | C[C]=O + [NH]c1ccncc1[N+](=O)[O-] | 90.9 |
| C-H | [CH2]C(=O)Nc1ccncc1[N+](=O)[O-] + [H] | 97.9 |
| N-H | CC(=O)[N]c1ccncc1[N+](=O)[O-] + [H] | 107.4 |
| C-H | CC(=O)Nc1ccn[c]c1[N+](=O)[O-] + [H] | 108.2 |
| C-H | CC(=O)Nc1c[c]ncc1[N+](=O)[O-] + [H] | 108.8 |
| C-H | CC(=O)Nc1[c]cncc1[N+](=O)[O-] + [H] | 113.2 |
| C-N | CC([NH])=O + O=[N+]([O-])c1[c]ccnc1 | 114.5 |